**Geometry (computed, isolated molecules, Å, at the energy minimum)**

**N=C(C[C@@H]1CO1)C(F)F, C5H7F2NO**

16
N=C(C[C@@H]1CO1)C(F)F C5H7F2NO
H 0.96 -0.48 1.73
H -2.07 -2.17 1.43
H -1.13 0.61 -0.83
N 0.08 -0.99 1.74
F -1.95 -2.21 -0.57
H 1.91 1.01 -2.03
O 2.15 0.61 0.04
C 0.82 1.12 -0.13
H 0.12 -0.52 -1.29
C 1.88 1.48 -1.06
H 2.34 2.46 -0.99
C -0.23 0.11 -0.48
F -2.92 -0.60 0.53
H 0.54 1.85 0.63
C -1.91 -1.50 0.59
C -0.59 -0.78 0.69

Rotational constants (GHz): 3.501, 0.848, 0.802

**N=C(C[C@@H]1CO1)c1ccc(Cl)cc1, C10H10ClNO**

23
N=C(C[C@@H]1CO1)c1ccc(Cl)cc1 C10H10ClNO
H -3.73 -1.06 0.45
H 0.83 -2.70 -0.53
C 0.57 1.38 0.22
Cl -3.83 -3.87 0.12
O 2.47 2.58 -0.84
H -0.07 1.87 -0.52
C -2.50 -2.76 0.03
H -1.07 -4.30 -0.40
H 2.53 1.80 1.12
C -0.36 -0.98 -0.10
H -1.84 0.52 0.33
N 1.91 -0.52 -0.61
H 2.64 4.21 0.51
H 1.03 4.07 -0.37
C -0.17 -2.35 -0.31
H 0.03 1.41 1.17
H 2.62 0.21 -0.65
C -1.65 -0.53 0.17
C -1.22 -3.24 -0.24
C 1.84 2.16 0.37
C 0.80 -0.06 -0.19
C 1.91 3.58 0.02
C -2.73 -1.41 0.24

Rotational constants (GHz): 2.725, 0.257, 0.238

**N=C(CC=O)C(N)=O, C4H6N2O2**

14
N=C(CC=O)C(N)=O C4H6N2O2
C 1.36 0.15 -1.95
H 1.29 1.32 -0.20
N -1.49 -0.43 2.08
O -0.85 1.64 1.36
O 1.49 -1.02 -2.24
H -2.00 -0.06 2.86
H -1.42 -1.41 1.90
H 0.39 -1.86 -0.73
C 0.60 0.70 -0.79
C -0.10 -0.26 0.13
H -0.11 1.43 -1.17
C -0.85 0.42 1.26
N -0.15 -1.53 0.06
H 1.84 0.92 -2.58

Rotational constants (GHz): 4.810, 1.267, 1.009